Geometry, calculated (isolated molecules, Å, at the energy minimum)

23
C9H11NO2
H 2.0457 -2.1908 0.4505
H -3.0854 1.9344 2.7956
O -1.4991 1.6600 0.8091
C 0.2988 -0.8271 -1.1812
C -1.1059 1.5599 2.1098
H 0.7984 2.0900 -2.8277
C 0.7625 0.0471 -2.1668
C 2.0251 -2.5345 -0.5827
H 2.2714 -3.5948 -0.5984
C 0.6513 -2.2860 -1.2048
H 0.6441 -2.6426 -2.2356
H -1.8085 2.1295 4.0278
H -0.1065 -2.8508 -0.6615
H -0.8439 -0.9030 0.6471
C 0.4564 1.3930 -2.0747
H -2.0438 3.3475 2.7504
N -0.2660 1.9218 -1.0774
C -0.6934 1.0821 -0.1610
H 2.7978 -1.9955 -1.1295
C -2.0751 2.2864 2.9892
C -0.4558 -0.2869 -0.1503
H 1.3518 -0.3200 -2.9958
O -0.1198 0.9803 2.4680

Structure: CCc1ccnc(OC(C)=O)c1

21
C8H11NS
S 0.4282 -1.3342 2.7181
C -1.8212 -0.4398 -0.3464
C 0.1452 0.9090 -0.5812
H 1.0304 0.7737 -3.1925
C -0.9102 -2.4520 3.1472
C -0.1972 -0.6262 1.2346
C 1.7285 1.2351 -2.4953
H 0.3381 2.6911 -1.7263
H 2.3933 0.4566 -2.1237
C 0.6013 0.3264 0.5874
H 2.3247 1.9644 -3.0412
N -1.3868 -1.0112 0.7871
H 1.6941 2.3657 -0.6597
H 1.5614 0.6004 1.0057
H -0.6076 -2.9314 4.0751
C 0.9811 1.8993 -1.3397
C -1.1081 0.5061 -1.0569
H -1.8338 -1.9011 3.2922
H -1.5176 0.9288 -1.9642
H -2.7948 -0.7660 -0.6889
H -1.0490 -3.1949 2.3685

Structure: CCc1ccnc(SC)c1

22
C8H10N2O2
H 1.0896 3.6705 -0.7227
O 0.4519 -3.4733 -0.7500
H -1.8441 -1.9995 2.1433
H -2.0816 0.4423 2.5717
C 1.4434 1.3214 -1.7430
C 0.0684 0.6474 0.1382
C 0.3155 3.0101 -0.3398
H -0.7102 -4.8248 0.6433
H 1.9631 2.2107 -2.0873
O -0.9079 -3.9373 0.9668
H 2.1866 0.5418 -1.5862
N 0.7611 1.6393 -0.5074
H -0.6188 3.2078 -0.8750
C -1.4189 0.0821 1.7953
H 0.7563 0.9929 -2.5304
N -0.7718 1.0274 1.1115
C 0.2450 -0.7105 -0.1974
H 0.8919 -1.0328 -0.9970
C -0.2354 -3.0917 0.1621
C -0.4404 -1.6644 0.5304
H 0.1511 3.2176 0.7112
C -1.2950 -1.2770 1.5624

Structure: CN(C)c1cc(C(=O)O)ccn1